**Calculated bond lengths and angles (isolated molecules, atoms numbered as in the SMILES, hydrogens last)**

**CN(C)/C(=C/c1ccc([N+](=O)[O-])cc1)C1CC1**

bond: length (Å)
- C1-N2: 1.446
- N2-C3: 1.454
- N2-C4: 1.394
- C4=C5: 1.357
- C5-C6: 1.464
- C6:C7: 1.402
- C7:C8: 1.386
- C8:C9: 1.387
- C9-N10: 1.463
- N10=O11: 1.223
- N10-O12: 1.224
- C9:C13: 1.387
- C13:C14: 1.385
- C4-C15: 1.494
- C15-C16: 1.503
- C16-C17: 1.500
- C14:C6: 1.404
- C17-C15: 1.507
- C1-H18: 1.088
- C1-H19: 1.098
- C1-H20: 1.087
- C3-H21: 1.088
- C3-H22: 1.085
- C3-H23: 1.097
- C5-H24: 1.081
- C7-H25: 1.078
- C8-H26: 1.079
- C13-H27: 1.078
- C14-H28: 1.082
- C15-H29: 1.083
- C16-H30: 1.080
- C16-H31: 1.079
- C17-H32: 1.080
- C17-H33: 1.080

angle: value (degrees)
- C1-N2-C3: 112.5
- C1-N2-C4: 117.5
- C3-N2-C4: 116.8
- N2-C4-C5: 121.9
- N2-C4-C15: 114.9
- C5-C4-C15: 123.0
- C4-C5-C6: 127.7
- C5-C6-C7: 123.9
- C5-C6-C14: 118.3
- C7-C6-C14: 117.8
- C6-C7-C8: 121.3
- C7-C8-C9: 118.9
- C8-C9-N10: 119.1
- C8-C9-C13: 121.8

**CS(=O)(=O)c1onc(S(N)(=O)=O)c1OC(F)(F)F**

bond: length (Å)
- C1-S2: 1.759
- S2=O3: 1.424
- S2=O4: 1.424
- S2-C5: 1.775
- C5:O6: 1.342
- O6:N7: 1.386
- N7:C8: 1.307
- C8-S9: 1.779
- S9-N10: 1.612
- S9=O11: 1.418
- S9=O12: 1.418
- C8:C13: 1.425
- C13-O14: 1.359
- O14-C15: 1.365
- C15-F16: 1.309
- C15-F17: 1.333
- C15-F18: 1.325
- C13:C5: 1.360
- C1-H19: 1.088
- C1-H20: 1.086
- C1-H21: 1.087
- N10-H22: 1.009
- N10-H23: 1.009

angle: value (degrees)
- C1-S2-O3: 108.9
- C1-S2-O4: 109.5
- C1-S2-C5: 102.2
- O3-S2-O4: 122.1
- O3-S2-C5: 106.6
- O4-S2-C5: 105.7
- S2-C5-O6: 117.5
- S2-C5-C13: 132.7
- O6-C5-C13: 109.8
- C5-O6-N7: 109.0
- O6-N7-C8: 106.3
- N7-C8-S9: 119.4
- N7-C8-C13: 111.2
- S9-C8-C13: 129.3

**O/N=C(/C[C@H]1CO1)c1ccc(F)cc1**

bond: length (Å)
- O1-N2: 1.401
- N2=C3: 1.283
- C3-C4: 1.514
- C4-C5: 1.505
- C5-C6: 1.460
- C6-O7: 1.432
- C3-C8: 1.479
- C8:C9: 1.399
- C9:C10: 1.388
- C10:C11: 1.383
- C11-F12: 1.342
- C11:C13: 1.382
- C13:C14: 1.389
- O7-C5: 1.432
- C14:C8: 1.399
- O1-H15: 0.960
- C4-H16: 1.089
- C4-H17: 1.090
- C5-H18: 1.084
- C6-H19: 1.082
- C6-H20: 1.083
- C9-H21: 1.078
- C10-H22: 1.080
- C13-H23: 1.080
- C14-H24: 1.082

angle: value (degrees)
- O1-N2-C3: 113.6
- N2-C3-C4: 112.9
- N2-C3-C8: 127.3
- C4-C3-C8: 119.8
- C3-C4-C5: 113.0
- C4-C5-C6: 121.2
- C4-C5-O7: 117.1
- C6-C5-O7: 59.3
- C5-C6-O7: 59.4
- C6-O7-C5: 61.3
- C3-C8-C9: 121.9
- C3-C8-C14: 119.1
- C9-C8-C14: 118.9
- C8-C9-C10: 120.7

**O/N=C(\C[C@H]1CO1)c1ccc(F)cc1**

bond: length (Å)
- O1-N2: 1.406
- N2=C3: 1.283
- C3-C4: 1.506
- C4-C5: 1.506
- C5-C6: 1.460
- C6-O7: 1.433
- C3-C8: 1.477
- C8:C9: 1.396
- C9:C10: 1.390
- C10:C11: 1.381
- C11-F12: 1.343
- C11:C13: 1.384
- C13:C14: 1.386
- O7-C5: 1.433
- C14:C8: 1.398
- O1-H15: 0.959
- C4-H16: 1.090
- C4-H17: 1.089
- C5-H18: 1.083
- C6-H19: 1.082
- C6-H20: 1.083
- C9-H21: 1.081
- C10-H22: 1.079
- C13-H23: 1.080
- C14-H24: 1.080

angle: value (degrees)
- O1-N2-C3: 111.4
- N2-C3-C4: 122.8
- N2-C3-C8: 116.2
- C4-C3-C8: 121.0
- C3-C4-C5: 112.4
- C4-C5-C6: 120.8
- C4-C5-O7: 115.9
- C6-C5-O7: 59.4
- C5-C6-O7: 59.4
- C6-O7-C5: 61.2
- C3-C8-C9: 120.3
- C3-C8-C14: 120.5
- C9-C8-C14: 119.2
- C8-C9-C10: 120.6

**ClCc1cccc(/C=C\C2CCC2)c1**

bond: length (Å)
- Cl1-C2: 1.799
- C2-C3: 1.494
- C3:C4: 1.393
- C4:C5: 1.389
- C5:C6: 1.389
- C6:C7: 1.398
- C7-C8: 1.471
- C8=C9: 1.341
- C9-C10: 1.487
- C10-C11: 1.554
- C11-C12: 1.543
- C12-C13: 1.543
- C7:C14: 1.398
- C14:C3: 1.392
- C13-C10: 1.549
- C2-H15: 1.085
- C2-H16: 1.086
- C4-H17: 1.082
- C5-H18: 1.081
- C6-H19: 1.082
- C8-H20: 1.084
- C9-H21: 1.086
- C10-H22: 1.090
- C11-H23: 1.089
- C11-H24: 1.090
- C12-H25: 1.087
- C12-H26: 1.089
- C13-H27: 1.091
- C13-H28: 1.088
- C14-H29: 1.082

angle: value (degrees)
- Cl1-C2-C3: 111.2
- C2-C3-C4: 120.3
- C2-C3-C14: 120.1
- C4-C3-C14: 119.6
- C3-C4-C5: 119.9
- C4-C5-C6: 120.1
- C5-C6-C7: 120.8
- C6-C7-C8: 119.6
- C6-C7-C14: 118.3
- C8-C7-C14: 122.1
- C7-C8-C9: 126.8
- C8-C9-C10: 127.6
- C9-C10-C11: 119.3
- C9-C10-C13: 118.1